Reaction thermochemistry (calculated, isolated molecules, 298.15 K, ±0.03 eV)

reaction: ΔH (eV) | ΔG (eV) | log10 K
CSc1cnc(F)cn1 + ClCl -> CSc1ncc(F)nc1Cl + Cl: -1.284 | -1.248 | 21.1
CSc1cnc(F)cn1 + OO -> CS(=O)c1cnc(F)cn1 + O: -2.073 | -2.005 | 33.9
CSc1cnc(F)cn1 + ClCl -> Fc1cnc(SCCl)cn1 + Cl: -1.107 | -1.071 | 18.1
CSc1cnc(F)cn1 + O[N+](=O)[O-] -> CSc1cnc(F)c([N+](=O)[O-])n1 + O: -0.937 | -0.882 | 14.9
CSc1cnc(F)cn1 + ClCl -> CSc1cnc(F)c(Cl)n1 + Cl: -1.219 | -1.195 | 20.2
CSc1cnc(F)cn1 + O[N+](=O)[O-] -> CSc1ncc(F)nc1[N+](=O)[O-] + O: -0.926 | -0.878 | 14.8
CSc1cnc(N)cn1 + OO -> CS(=O)c1cnc(N)cn1 + O: -2.151 | -2.082 | 35.2
CSc1cnc(N)cn1 + ClCl -> CSc1ncc(N)nc1Cl + Cl: -1.328 | -1.294 | 21.9
CSc1cnc(N)cn1 + ClCl -> Nc1cnc(SCCl)cn1 + Cl: -1.152 | -1.114 | 18.8
CSc1cnc(N)cn1 + O[N+](=O)[O-] -> CSc1ncc(N)nc1[N+](=O)[O-] + O: -1.125 | -1.036 | 17.5
CSc1cnc(N)cn1 + ClCl -> CSc1cnc(N)c(Cl)n1 + Cl: -1.381 | -1.351 | 22.8
CSc1cnc(N)cn1 + O[N+](=O)[O-] -> CSc1cnc(N)c([N+](=O)[O-])n1 + O: -1.339 | -1.288 | 21.8
CSc1cnc(S(C)(=O)=O)cn1 + ClCl -> CS(=O)(=O)c1cnc(SCCl)cn1 + Cl: -1.070 | -1.031 | 17.4
CSc1cnc(S(C)(=O)=O)cn1 + ClCl -> CSc1cnc(S(=O)(=O)CCl)cn1 + Cl: -1.007 | -0.972 | 16.4
CSc1cnc(S(C)(=O)=O)cn1 + ClCl -> CSc1ncc(S(C)(=O)=O)nc1Cl + Cl: -1.287 | -1.251 | 21.1
CSc1cnc(S(C)(=O)=O)cn1 + OO -> CS(=O)c1cnc(S(C)(=O)=O)cn1 + O: -1.978 | -1.914 | 32.4
CSc1cnc(S(C)(=O)=O)cn1 + O[N+](=O)[O-] -> CSc1cnc(S(C)(=O)=O)c([N+](=O)[O-])n1 + O: -0.859 | -0.786 | 13.3
CSc1cnc(S(C)(=O)=O)cn1 + O[N+](=O)[O-] -> CSc1ncc(S(C)(=O)=O)nc1[N+](=O)[O-] + O: -1.008 | -0.923 | 15.6
CSc1cnc(S(C)(=O)=O)cn1 + ClCl -> CSc1cnc(S(C)(=O)=O)c(Cl)n1 + Cl: -1.122 | -1.087 | 18.4
CSc1cnc(S)cn1 + ClCl -> CSc1cnc(S)c(Cl)n1 + Cl: -1.317 | -1.278 | 21.6
CSc1cnc(S)cn1 + O[N+](=O)[O-] -> CSc1ncc(S)nc1[N+](=O)[O-] + O: -1.073 | -0.981 | 16.6
CSc1cnc(S)cn1 + ClCl -> Sc1cnc(SCCl)cn1 + Cl: -1.114 | -1.073 | 18.1
CSc1cnc(S)cn1 + O[N+](=O)[O-] -> CSc1cnc(S)c([N+](=O)[O-])n1 + O: -1.065 | -0.987 | 16.7
CSc1cnc(S)cn1 + ClCl -> CSc1ncc(S)nc1Cl + Cl: -1.309 | -1.274 | 21.5
CSc1cnc(S)cn1 + OO -> CS(=O)c1cnc(S)cn1 + O: -2.080 | -2.006 | 33.9
Cc1cnc(C(F)(F)F)cn1 + ClCl -> Cc1ncc(C(F)(F)F)nc1Cl + Cl: -1.300 | -1.248 | 21.1
Cc1cnc(C(F)(F)F)cn1 + ClCl -> FC(F)(F)c1cnc(CCl)cn1 + Cl: -1.078 | -1.035 | 17.5
Cc1cnc(C(F)(F)F)cn1 + O[N+](=O)[O-] -> Cc1ncc(C(F)(F)F)nc1[N+](=O)[O-] + O: -1.029 | -0.947 | 16.0
Cc1cnc(Cc2ccccc2)cn1 + ClCl -> ClCc1cnc(Cc2ccccc2)cn1 + Cl: -1.109 | -1.065 | 18.0
Cc1cnc(Cc2ccccc2)cn1 + ClCl -> Cc1cnc(C(Cl)c2ccccc2)cn1 + Cl: -1.178 | -1.144 | 19.3
Cc1cnc(Cc2ccccc2)cn1 + ClCl -> Cc1cnc(Cc2ccc(Cl)cc2)cn1 + Cl: -1.278 | -1.250 | 21.1
Cc1cnc(Cc2ccccc2)cn1 + ClCl -> Cc1cnc(Cc2cccc(Cl)c2)cn1 + Cl: -1.283 | -1.252 | 21.2
Cc1cnc(Cc2ccccc2)cn1 + O[N+](=O)[O-] -> Cc1cnc(Cc2ccccc2[N+](=O)[O-])cn1 + O: -1.240 | -1.157 | 19.6
Cc1cnc(Cc2ccccc2)cn1 + O[N+](=O)[O-] -> Cc1cnc(Cc2ccc([N+](=O)[O-])cc2)cn1 + O: -1.341 | -1.273 | 21.5
Cc1cnc(S(C)(=O)=O)cn1 + ClCl -> Cc1cnc(S(=O)(=O)CCl)cn1 + Cl: -1.002 | -0.976 | 16.5
Cc1cnc(S(C)(=O)=O)cn1 + O[N+](=O)[O-] -> Cc1ncc(S(C)(=O)=O)nc1[N+](=O)[O-] + O: -1.034 | -0.954 | 16.1
Cc1cnc(S(C)(=O)=O)cn1 + O[N+](=O)[O-] -> Cc1cnc(S(C)(=O)=O)c([N+](=O)[O-])n1 + O: -0.861 | -0.793 | 13.4
Cc1cnc(S(C)(=O)=O)cn1 + ClCl -> Cc1ncc(S(C)(=O)=O)nc1Cl + Cl: -1.291 | -1.243 | 21.0
Cc1cnc(S(C)(=O)=O)cn1 + ClCl -> CS(=O)(=O)c1cnc(CCl)cn1 + Cl: -1.075 | -1.035 | 17.5